Calculated conformers (isolated molecules, atoms numbered as in the SMILES, hydrogens last, ±0.004 eV)

CC(C)COCOCCl:

| conformer | shape | ΔE (eV) |
| --- | --- | --- |
| 1 | C1-C2-C4-O5 62°; C2-C4-O5-C6 -177°; C4-O5-C6-O7 71°; O5-C6-O7-C8 62°; C6-O7-C8-Cl9 72° | 0.000 |
| 2 | C1-C2-C4-O5 -177°; C2-C4-O5-C6 -178°; C4-O5-C6-O7 -70°; O5-C6-O7-C8 -64°; C6-O7-C8-Cl9 -74° | 0.008 |
| 3 | C1-C2-C4-O5 63°; C2-C4-O5-C6 -177°; C4-O5-C6-O7 71°; O5-C6-O7-C8 62°; C6-O7-C8-Cl9 72° | 0.013 |
| 4 | C1-C2-C4-O5 -60°; C2-C4-O5-C6 -87°; C4-O5-C6-O7 -73°; O5-C6-O7-C8 -63°; C6-O7-C8-Cl9 -73° | 0.045 |
| 5 | C1-C2-C4-O5 179°; C2-C4-O5-C6 -102°; C4-O5-C6-O7 70°; O5-C6-O7-C8 65°; C6-O7-C8-Cl9 73° | 0.047 |

C(=N/[C@H]1CCCc2onnc2C1)/c1nnco1:

| conformer | shape | ΔE (eV) |
| --- | --- | --- |
| 1 | C1-N2-C3-C4 147°; N2-C1-C13-N14 8° | 0.000 |
| 2 | C1-N2-C3-C4 90°; N2-C1-C13-N14 -12° | 0.015 |
| 3 | C1-N2-C3-C4 151°; N2-C1-C13-N14 -175° | 0.023 |
| 4 | C1-N2-C3-C4 148°; N2-C1-C13-N14 10° | 0.056 |
| 5 | C1-N2-C3-C4 148°; N2-C1-C13-N14 7° | 0.079 |

C(=N\[C@H]1CCCc2onnc2C1)/c1nnco1:

| conformer | shape | ΔE (eV) |
| --- | --- | --- |
| 1 | C1-N2-C3-C4 119°; N2-C1-C13-N14 179° | 0.000 |
| 2 | C1-N2-C3-C4 111°; N2-C1-C13-N14 180° | 0.067 |
| 3 | C1-N2-C3-C4 126°; N2-C1-C13-N14 179° | 0.084 |
| 4 | C1-N2-C3-C4 124°; N2-C1-C13-N14 179° | 0.094 |
| 5 | C1-N2-C3-C4 -61°; N2-C1-C13-N14 -179° | 0.130 |

CNc1n[nH]c(C(C)=O)c1[C@H](Sc1nonc1Cl)N(C)CB(O)O:

| conformer | shape | ΔE (eV) |
| --- | --- | --- |
| 1 | C1-N2-C3-N4 -15°; N5-C6-C7-C8 -178°; C6-C10-C11-S12 -87°; C10-C11-S12-C13 -54°; C11-S12-C13-N14 -90°; hydrogen bond N2-H···N19 2.17 Å | 0.000 |
| 2 | C1-N2-C3-N4 -14°; N5-C6-C7-C8 -170°; C6-C10-C11-S12 -113°; C10-C11-S12-C13 87°; C11-S12-C13-N14 -108° | 0.004 |
| 3 | C1-N2-C3-N4 23°; N5-C6-C7-C8 -2°; C6-C10-C11-S12 -94°; C10-C11-S12-C13 70°; C11-S12-C13-N14 -99°; hydrogen bond N2-H···N19 2.29 Å | 0.062 |
| 4 | C1-N2-C3-N4 -13°; N5-C6-C7-C8 2°; C6-C10-C11-S12 -92°; C10-C11-S12-C13 -54°; C11-S12-C13-N14 -89°; hydrogen bond N2-H···N19 2.30 Å | 0.080 |
| 5 | C1-N2-C3-N4 21°; N5-C6-C7-C8 176°; C6-C10-C11-S12 -104°; C10-C11-S12-C13 63°; C11-S12-C13-N14 -95° | 0.150 |

CCc1c(Cl)cc(C(=O)O)c([Si](C)(C)C)c1C(N)=O:

| conformer | shape | ΔE (eV) |
| --- | --- | --- |
| 1 | C1-C2-C3-C4 -85°; C6-C7-C8-O9 -146°; C7-C8-O10-H26 -176°; C7-C11-Si12-C13 -91°; C11-C16-C17-N18 -67° | 0.000 |
| 2 | C1-C2-C3-C4 -85°; C6-C7-C8-O9 146°; C7-C8-O10-H26 176°; C7-C11-Si12-C13 -33°; C11-C16-C17-N18 65° | 0.037 |
| 3 | C1-C2-C3-C4 -79°; C6-C7-C8-O9 48°; C7-C8-O10-H26 178°; C7-C11-Si12-C13 -93°; C11-C16-C17-N18 116° | 0.109 |
| 4 | C1-C2-C3-C4 -83°; C6-C7-C8-O9 -50°; C7-C8-O10-H26 -178°; C7-C11-Si12-C13 -33°; C11-C16-C17-N18 -110° | 0.114 |

COCCOP(OC)OC:

| conformer | shape | ΔE (eV) |
| --- | --- | --- |
| 1 | C1-O2-C3-C4 175°; O2-C3-C4-O5 -69°; C3-C4-O5-P6 114°; C4-O5-P6-O7 115°; O5-P6-O7-C8 53° | 0.000 |
| 2 | C1-O2-C3-C4 179°; O2-C3-C4-O5 -177°; C3-C4-O5-P6 -147°; C4-O5-P6-O7 172°; O5-P6-O7-C8 -73° | 0.039 |
| 3 | C1-O2-C3-C4 -179°; O2-C3-C4-O5 -179°; C3-C4-O5-P6 -161°; C4-O5-P6-O7 53°; O5-P6-O7-C8 89° | 0.047 |
| 4 | C1-O2-C3-C4 -175°; O2-C3-C4-O5 72°; C3-C4-O5-P6 -159°; C4-O5-P6-O7 -73°; O5-P6-O7-C8 174° | 0.048 |